Calculated conformers (gas phase, atoms numbered as in the SMILES, hydrogens last, ±0.4 kJ/mol):

NCc1cccc(C(=O)CCl)c1:

conformer: shape, ΔE (kJ/mol)
- 1: H13-N1-C2-C3 -66°; N1-C2-C3-C4 -45°; C6-C7-C8-O9 172°; C7-C8-C10-Cl11 -68°, 0.00
- 2: H13-N1-C2-C3 -66°; N1-C2-C3-C4 -46°; C6-C7-C8-O9 -7°; C7-C8-C10-Cl11 -68°, 0.54
- 3: H13-N1-C2-C3 58°; N1-C2-C3-C4 -90°; C6-C7-C8-O9 -2°; C7-C8-C10-Cl11 -70°, 1.41
- 4: H13-N1-C2-C3 -58°; N1-C2-C3-C4 90°; C6-C7-C8-O9 177°; C7-C8-C10-Cl11 -71°, 1.63
- 5: H13-N1-C2-C3 -174°; N1-C2-C3-C4 -142°; C6-C7-C8-O9 1°; C7-C8-C10-Cl11 179°, 2.06

Nc1cccc(C(=O)CBr)c1:

- 1: H12-N1-C2-C3 -159°; C5-C6-C7-O8 178°; C6-C7-C9-Br10 -76°, 0.00
- 2: H12-N1-C2-C3 -26°; C5-C6-C7-O8 0°; C6-C7-C9-Br10 -75°, 1.33
- 3: H12-N1-C2-C3 159°; C5-C6-C7-O8 -178°; C6-C7-C9-Br10 -179°, 4.86
- 4: H12-N1-C2-C3 26°; C5-C6-C7-O8 -3°; C6-C7-C9-Br10 180°, 7.91

19
Nc1cccc(C(=O)CBr)c1 conformer 1, 0.00 kJ/mol
N -2.02 0.36 2.53
C -1.31 0.47 1.34
C -1.71 1.38 0.35
C -1.04 1.44 -0.86
C 0.03 0.60 -1.12
C 0.44 -0.31 -0.14
C 1.60 -1.23 -0.33
O 1.96 -1.99 0.54
C 2.37 -1.19 -1.64
Br 1.34 -2.08 -3.03
C -0.23 -0.38 1.08
H -1.50 -0.05 3.29
H -2.48 1.21 2.82
H -2.55 2.03 0.54
H -1.37 2.14 -1.61
H 0.53 0.64 -2.08
H 2.56 -0.19 -1.99
H 3.28 -1.75 -1.52
H 0.10 -1.09 1.81

19
Nc1cccc(C(=O)CBr)c1 conformer 2, 1.33 kJ/mol
N -0.69 1.47 -2.40
C -0.83 0.89 -1.13
C -2.02 1.01 -0.41
C -2.13 0.48 0.87
C -1.06 -0.18 1.45
C 0.14 -0.31 0.74
C 1.27 -1.01 1.40
O 1.18 -1.46 2.52
C 2.60 -1.14 0.67
Br 2.45 -2.49 -0.72
C 0.25 0.23 -0.54
H -1.56 1.59 -2.89
H -0.00 1.03 -2.98
H -2.86 1.53 -0.86
H -3.06 0.58 1.41
H -1.12 -0.61 2.44
H 3.35 -1.49 1.37
H 2.91 -0.22 0.18
H 1.17 0.13 -1.11

19
Nc1cccc(C(=O)CBr)c1 conformer 3, 4.86 kJ/mol
N -2.40 -2.22 0.11
C -1.38 -1.35 -0.26
C -1.04 -1.19 -1.61
C -0.06 -0.28 -1.98
C 0.60 0.49 -1.02
C 0.27 0.33 0.32
C 0.93 1.11 1.41
O 0.65 0.93 2.58
C 1.97 2.13 0.97
Br 2.77 3.06 2.45
C -0.71 -0.59 0.70
H -2.36 -2.53 1.06
H -2.56 -2.98 -0.53
H -1.55 -1.77 -2.36
H 0.19 -0.16 -3.02
H 1.36 1.19 -1.33
H 1.51 2.87 0.33
H 2.77 1.64 0.43
H -0.95 -0.68 1.75

19
Nc1cccc(C(=O)CBr)c1 conformer 4, 7.91 kJ/mol
N -2.46 1.57 -0.07
C -1.25 1.07 0.40
C -0.77 1.41 1.67
C 0.41 0.86 2.15
C 1.13 -0.05 1.39
C 0.66 -0.40 0.12
C 1.46 -1.38 -0.67
O 2.52 -1.81 -0.26
C 0.88 -1.81 -2.01
Br 2.00 -3.06 -2.94
C -0.53 0.15 -0.36
H -2.73 2.45 0.34
H -2.55 1.59 -1.07
H -1.33 2.11 2.27
H 0.76 1.14 3.13
H 2.05 -0.48 1.75
H -0.08 -2.29 -1.86
H 0.75 -0.95 -2.66
H -0.90 -0.12 -1.34

Nc1cccc(C(=O)CCO)c1:

- 1: H13-N1-C2-C3 -27°; C5-C6-C7-O8 177°; C6-C7-C9-C10 -176°; C7-C9-C10-O11 -64°; C9-C10-O11-H22 66°; hydrogen bond O11-H···O8 2.14 Å, 0.00
- 2: H13-N1-C2-C3 26°; C5-C6-C7-O8 -5°; C6-C7-C9-C10 -177°; C7-C9-C10-O11 -64°; C9-C10-O11-H22 67°; hydrogen bond O11-H···O8 2.15 Å, 2.41
- 3: H13-N1-C2-C3 -25°; C5-C6-C7-O8 1°; C6-C7-C9-C10 -179°; C7-C9-C10-O11 -63°; C9-C10-O11-H22 67°; hydrogen bond O11-H···O8 2.15 Å, 2.75
- 4: H13-N1-C2-C3 -158°; C5-C6-C7-O8 177°; C6-C7-C9-C10 -178°; C7-C9-C10-O11 180°; C9-C10-O11-H22 -179°, 10.95
- 5: H13-N1-C2-C3 -156°; C5-C6-C7-O8 1°; C6-C7-C9-C10 179°; C7-C9-C10-O11 -180°; C9-C10-O11-H22 179°, 13.10

O=C(CBr)c1cccc(C(F)(F)F)c1:

- 1: O1-C2-C3-Br4 -107°; O1-C2-C5-C6 0°; C8-C9-C10-F11 -31°, 0.00
- 2: O1-C2-C3-Br4 106°; O1-C2-C5-C6 -179°; C8-C9-C10-F11 -146°, 1.18
- 3: O1-C2-C3-Br4 0°; O1-C2-C5-C6 -2°; C8-C9-C10-F11 -154°, 6.48
- 4: O1-C2-C3-Br4 -1°; O1-C2-C5-C6 178°; C8-C9-C10-F11 -93°, 7.93